Calculated geometry and vibrations of CCOc1cccc2sncc12, C9H9NOS (gas phase, Å, at the energy minimum):

Vibrational wavenumbers, cm⁻¹: 60, 110, 128, 166, 199, 254, 278, 292, 337, 404, 489, 519, 566, 576, 595, 694, 713, 743, 765, 781, 837, 870, 872, 901, 907, 977, 984, 1086, 1096, 1147, 1188, 1190, 1209, 1232, 1304, 1312, 1314, 1387, 1404, 1433, 1439, 1491, 1494, 1510, 1515, 1532, 1616, 1644, 3020, 3054, 3065, 3136, 3142, 3189, 3212, 3213, 3225
Zero-point energy: 430 kJ/mol
Entropy at 298.15 K (vibrations below 60 cm^-1 counted as 60): 420.2 J/(mol K)
Rotational constants (GHz): 1.619, 0.556, 0.416

21
C9H9NOS
C 0.492 -0.639 -3.354
C 0.113 0.252 -2.199
O 0.243 -0.517 -1.009
C -0.046 0.100 0.160
C -0.454 1.413 0.298
C -0.722 1.939 1.579
C -0.594 1.187 2.726
C -0.181 -0.145 2.576
S 0.085 -1.369 3.758
N 0.530 -2.539 2.663
C 0.491 -2.061 1.446
C 0.092 -0.694 1.318
H 0.403 -0.090 -4.290
H 1.518 -0.984 -3.249
H -0.164 -1.506 -3.397
H -0.918 0.603 -2.292
H 0.770 1.123 -2.141
H -0.572 2.051 -0.563
H -1.038 2.970 1.653
H -0.802 1.608 3.698
H 0.755 -2.702 0.618